**Computed geometry and vibrations (gas phase, Å, at the energy minimum)**

**CC#C/C(CCF)=N\O, C6H8FNO**

17
CC#C/C(CCF)=N\O
C 0.212 -0.431 -0.588
C -0.449 -0.049 1.818
C -0.574 -0.423 -3.135
H -0.047 2.073 1.903
H 0.277 -0.610 -3.787
C -0.871 1.399 1.672
H -1.318 -1.198 -3.310
N 1.765 -0.675 1.221
C 0.582 -0.413 0.791
H 3.454 -1.167 0.648
F -1.899 1.665 2.564
H -0.033 -0.218 2.808
H -1.011 0.536 -3.404
O 2.635 -0.988 0.180
C -0.156 -0.423 -1.739
H -1.328 -0.682 1.690
H -1.238 1.605 0.668

Harmonic vibrations (cm^-1): 8, 49, 75, 97, 116, 182, 265, 309, 328, 351, 382, 436, 463, 630, 640, 733, 808, 987, 1049, 1053, 1056, 1068, 1082, 1098, 1239, 1297, 1318, 1335, 1400, 1419, 1434, 1488, 1488, 1490, 1528, 1664, 2298, 3052, 3059, 3067, 3113, 3126, 3132, 3138, 3835
Zero-point energy: 348.0 kJ/mol
Entropy at 298.15 K (vibrations below 60 cm^-1 counted as 60): 429.0 J/(mol K)
Rotational constants (GHz): 1.742, 0.968, 0.650

**CNC[C@@H](NC#CC1(CO)CC1)C(F)(F)F, C10H15F3N2O**

31
CNC[C@@H](NC#CC1(CO)CC1)C(F)(F)F
H 0.863 0.632 3.800
H 0.427 2.390 -3.682
H 0.071 -0.053 -3.310
F -0.128 -2.588 -3.284
H -0.065 2.395 2.270
F -0.873 -2.299 -1.281
H -2.605 -0.197 1.355
H 2.297 -1.835 -0.256
C 0.239 -2.407 -2.012
H 1.815 1.244 -1.377
H 1.497 3.240 -2.572
C -2.098 -0.422 2.298
H -0.405 0.261 -1.638
C 0.870 -0.644 0.468
N 1.408 1.173 -2.301
C -0.760 1.734 2.764
C -0.765 0.287 2.330
C -0.207 0.681 3.676
C 0.771 2.434 -2.649
N 1.685 -1.080 -0.522
O -1.977 -1.818 2.480
H -0.090 2.675 -2.015
H 1.998 -1.375 -2.538
H -0.790 0.390 4.536
C 1.153 -1.198 -1.872
F 0.867 -3.522 -1.614
C 0.166 -0.148 1.318
C 0.455 0.081 -2.298
H -1.717 2.169 3.013
H -1.382 -2.141 1.798
H -2.720 -0.058 3.115

Harmonic vibrations (cm^-1): 11, 20, 36, 56, 72, 91, 111, 116, 138, 174, 222, 235, 253, 278, 308, 318, 329, 341, 372, 385, 433, 462, 500, 517, 537, 565, 585, 631, 704, 738, 788, 823, 854, 867, 924, 938, 948, 959, 998, 1040, 1048, 1054, 1082, 1091, 1118, 1148, 1159, 1184, 1192, 1196, 1206, 1218, 1238, 1289, 1310, 1315, 1337, 1374, 1398, 1402, 1419, 1432, 1462, 1470, 1494, 1500, 1504, 1507, 1515, 1517, 1527, 2308, 2977, 2981, 3010, 3078, 3084, 3095, 3096, 3129, 3145, 3153, 3238, 3251, 3524, 3590, 3804
Zero-point energy: 657.0 kJ/mol
Entropy at 298.15 K (vibrations below 60 cm^-1 counted as 60): 563.4 J/(mol K)
Rotational constants (GHz): 0.640, 0.327, 0.251

**CC(C)C[C@@H](F)C#N, C6H10FN**

18
CC(C)C[C@@H](F)C#N
C 0.433 1.489 0.540
H -2.254 1.131 0.017
C -0.395 -0.885 0.253
H 0.398 0.372 -1.285
H 0.474 2.475 0.078
H -0.894 -1.570 -0.434
H -0.135 1.579 1.468
C -0.231 0.488 -0.399
C -1.595 0.999 -0.844
C 0.907 -1.532 0.683
F 0.645 -2.777 1.225
H -1.018 -0.799 1.145
H 1.414 -0.947 1.449
H 1.456 1.209 0.793
H -1.502 1.962 -1.344
C 1.831 -1.704 -0.452
H -2.075 0.304 -1.533
N 2.540 -1.795 -1.360

Harmonic vibrations (cm^-1): 42, 95, 141, 214, 232, 246, 263, 323, 367, 425, 452, 572, 585, 816, 845, 934, 949, 978, 988, 1072, 1097, 1159, 1173, 1207, 1256, 1310, 1363, 1378, 1389, 1404, 1412, 1428, 1490, 1498, 1504, 1514, 1521, 2296, 3029, 3031, 3036, 3047, 3087, 3102, 3106, 3109, 3116, 3120
Zero-point energy: 399.1 kJ/mol
Entropy at 298.15 K (vibrations below 60 cm^-1 counted as 60): 390.7 J/(mol K)
Rotational constants (GHz): 2.873, 1.244, 1.076

**CN[C@@H]1CC[C@@]2(Cl)N[C@@H](OC)C[C@@H]12, C9H17ClN2O**

30
CN[C@@H]1CC[C@@]2(Cl)N[C@@H](OC)C[C@@H]12
H -0.332 -0.100 -1.041
H 1.346 -1.603 0.992
H 1.277 -1.287 -3.335
H -1.425 -1.658 0.890
C 1.061 0.540 1.211
O -2.318 0.536 0.582
C -0.729 -1.022 1.436
H -3.723 1.814 -0.102
C -2.889 1.827 0.593
H 3.077 0.951 0.544
H -0.116 2.117 1.803
H -0.106 -2.532 -1.087
C 0.576 -0.658 -0.777
N -0.163 1.267 1.264
H -0.482 -1.250 -3.156
H 0.373 -2.795 -3.351
H -1.723 0.610 2.530
H 2.653 -0.458 -1.247
C 0.614 -0.837 0.742
C 2.059 1.072 0.183
C -1.294 0.395 1.544
C 1.809 0.211 -1.077
H 1.678 0.817 -1.971
N 0.629 -1.943 -1.461
H -0.581 -1.439 2.430
H -3.258 2.083 1.592
Cl 1.842 0.437 2.879
H -2.166 2.581 0.274
C 0.427 -1.808 -2.897
H 1.884 2.132 0.014

Harmonic vibrations (cm^-1): 23, 46, 78, 102, 122, 164, 197, 210, 236, 248, 281, 318, 325, 398, 426, 451, 486, 521, 546, 622, 676, 761, 790, 816, 830, 850, 902, 919, 973, 991, 998, 1024, 1030, 1065, 1075, 1108, 1134, 1144, 1158, 1173, 1183, 1187, 1206, 1224, 1245, 1246, 1277, 1290, 1299, 1301, 1339, 1342, 1372, 1375, 1398, 1412, 1459, 1461, 1475, 1484, 1486, 1490, 1498, 1504, 1511, 1524, 1526, 2973, 2979, 2994, 2998, 3056, 3065, 3076, 3081, 3082, 3100, 3110, 3126, 3129, 3138, 3143, 3503, 3594
Zero-point energy: 690.7 kJ/mol
Entropy at 298.15 K (vibrations below 60 cm^-1 counted as 60): 482.4 J/(mol K)
Rotational constants (GHz): 0.767, 0.635, 0.433

**C/N=C(/Cc1ccc(Cl)cc1)C(C)(C)C, C13H18ClN**

33
C/N=C(/Cc1ccc(Cl)cc1)C(C)(C)C
H -2.273 0.020 -0.055
H 1.739 2.746 -0.341
H 0.222 2.368 2.885
C 0.955 2.974 -1.061
H 1.418 3.140 -2.032
C 0.320 -3.723 -1.496
H -2.274 -2.323 0.141
H -1.253 -4.536 -0.291
H 2.178 1.064 0.623
C -1.455 0.125 -0.765
H 0.783 3.154 1.419
H 1.453 -0.530 0.812
C -1.385 -2.391 -0.473
C 0.891 -2.584 -2.050
H 0.478 3.909 -0.766
C 0.032 2.480 1.816
H -0.945 2.950 1.698
C 1.461 0.488 1.203
H 1.811 0.452 2.236
H 1.775 -2.671 -2.664
C -0.854 0.199 2.018
C -0.819 -3.640 -0.710
H -1.871 0.588 2.072
C -0.830 -1.232 -1.009
N -0.057 1.946 -1.227
Cl 1.042 -5.270 -1.792
H -0.888 -0.825 1.650
H 0.748 -0.453 -2.230
H -1.865 0.503 -1.700
C 0.050 1.092 1.161
C -0.438 1.154 -0.301
C 0.311 -1.347 -1.803
H -0.456 0.173 3.033

Harmonic vibrations (cm^-1): 30, 41, 61, 68, 128, 171, 202, 216, 229, 248, 270, 287, 292, 315, 338, 345, 376, 392, 414, 420, 423, 451, 501, 595, 630, 643, 678, 704, 760, 820, 846, 852, 860, 924, 951, 955, 964, 967, 990, 1034, 1036, 1050, 1064, 1100, 1108, 1119, 1124, 1177, 1196, 1218, 1223, 1243, 1256, 1299, 1302, 1318, 1349, 1400, 1403, 1428, 1438, 1441, 1480, 1484, 1493, 1496, 1503, 1507, 1517, 1528, 1530, 1535, 1620, 1644, 1695, 3032, 3034, 3037, 3039, 3068, 3100, 3104, 3107, 3108, 3117, 3120, 3131, 3134, 3162, 3173, 3184, 3209, 3210
Zero-point energy: 740.4 kJ/mol
Entropy at 298.15 K (vibrations below 60 cm^-1 counted as 60): 521.5 J/(mol K)
Rotational constants (GHz): 1.111, 0.258, 0.246

**C#CC[C@@H]1C[C@H]1CF, C7H9F**

17
C#CC[C@@H]1C[C@H]1CF
H 0.783 3.847 0.714
C 0.155 2.991 0.691
C 0.711 -0.669 0.887
H -1.315 -1.312 0.324
C -1.424 0.843 0.627
H 0.151 -1.465 -2.459
H 1.173 0.144 1.428
C 0.501 -0.470 -0.589
H 0.815 0.484 -0.991
H -2.190 0.988 -0.138
C -0.670 -0.443 0.352
H 0.969 -1.661 1.226
H -1.944 0.758 1.583
F 1.983 -1.887 -1.772
C 0.642 -1.638 -1.502
H 0.230 -2.538 -1.044
C -0.569 2.028 0.665

Harmonic vibrations (cm^-1): 72, 93, 122, 186, 256, 330, 343, 369, 491, 605, 644, 660, 774, 832, 903, 907, 932, 986, 1025, 1058, 1075, 1106, 1123, 1134, 1207, 1236, 1260, 1288, 1330, 1368, 1415, 1454, 1485, 1515, 1518, 2177, 3041, 3047, 3078, 3100, 3146, 3156, 3176, 3240, 3462
Zero-point energy: 369.2 kJ/mol
Entropy at 298.15 K (vibrations below 60 cm^-1 counted as 60): 378.4 J/(mol K)
Rotational constants (GHz): 4.267, 1.048, 0.959